Bond dissociation enthalpies (computed, isolated molecules, 298.15 K, from a machine-learned potential, ±3 kJ/mol):

**CC(=O)CC=CC(=O)Cc1ccccc1**

bond: radicals formed | bond dissociation enthalpy (kJ/mol)
C-C: methyl radical, [CH3] + O=[C]CC=CC(=O)Cc1ccccc1 | 356
C-C: acetyl radical, C[C]=O + [CH2]C=CC(=O)Cc1ccccc1 | 276
C-C: [CH2]C(C)=O + [CH]=CC(=O)Cc1ccccc1 | 402
C-C: [CH]=CCC(C)=O + O=[C]Cc1ccccc1 | 408
C-C: CC(=O)CC=C[C]=O + benzyl radical, [CH2]c1ccccc1 | 300
C-C: [CH2]C(=O)C=CCC(C)=O + phenyl radical, [c]1ccccc1 | 408
C-H: [CH2]C(=O)CC=CC(=O)Cc1ccccc1 + hydrogen atom, [H] | 404
C-H: CC(=O)[CH]C=CC(=O)Cc1ccccc1 + hydrogen atom, [H] | 338
C-H: CC(=O)C[C]=CC(=O)Cc1ccccc1 + hydrogen atom, [H] | 445
C-H: CC(=O)CC=[C]C(=O)Cc1ccccc1 + hydrogen atom, [H] | 457
C-H: CC(=O)CC=CC(=O)[CH]c1ccccc1 + hydrogen atom, [H] | 353
C-H: CC(=O)CC=CC(=O)Cc1[c]cccc1 + hydrogen atom, [H] | 472
C-H: CC(=O)CC=CC(=O)Cc1c[c]ccc1 + hydrogen atom, [H] | 471
C-H: CC(=O)CC=CC(=O)Cc1cc[c]cc1 + hydrogen atom, [H] | 473

**CC(=O)OCNC(=O)c1cccc(CO)c1**

C-C: methyl radical, [CH3] + O=[C]OCNC(=O)c1cccc(CO)c1 | 398
C-O: acetyl radical, C[C]=O + [O]CNC(=O)c1cccc(CO)c1 | 423
C-O: CC([O])=O + [CH2]NC(=O)c1cccc(CO)c1 | 359
C-N: [CH2]OC(C)=O + [NH]C(=O)c1cccc(CO)c1 | 410
C-N: CC(=O)OC[NH] + O=[C]c1cccc(CO)c1 | 413
C-C: CC(=O)OCN[C]=O + OCc1c[c]ccc1 | 427
C-C: CC(=O)OCNC(=O)c1c[c]ccc1 + [CH2]O | 416
C-O: [CH2]c1cccc(C(=O)NCOC(C)=O)c1 + hydroxyl radical, [OH] | 342
C-H: [CH2]C(=O)OCNC(=O)c1cccc(CO)c1 + hydrogen atom, [H] | 412
C-H: CC(=O)O[CH]NC(=O)c1cccc(CO)c1 + hydrogen atom, [H] | 409
N-H: CC(=O)OC[N]C(=O)c1cccc(CO)c1 + hydrogen atom, [H] | 458
C-H: CC(=O)OCNC(=O)c1[c]ccc(CO)c1 + hydrogen atom, [H] | 466
C-H: CC(=O)OCNC(=O)c1c[c]cc(CO)c1 + hydrogen atom, [H] | 472
C-H: CC(=O)OCNC(=O)c1cc[c]c(CO)c1 + hydrogen atom, [H] | 476
C-H: CC(=O)OCNC(=O)c1cccc([CH]O)c1 + hydrogen atom, [H] | 347
O-H: CC(=O)OCNC(=O)c1cccc(C[O])c1 + hydrogen atom, [H] | 439
C-H: CC(=O)OCNC(=O)c1[c]c(CO)ccc1 + hydrogen atom, [H] | 481

**CC(C)CNc1cccc(C(C)C)c1**

C-C: methyl radical, [CH3] + C[CH]CNc1cccc(C(C)C)c1 | 371
C-C: isopropyl radical, C[CH]C + [CH2]Nc1cccc(C(C)C)c1 | 332
C-N: [CH2]C(C)C + CC(C)c1cccc([NH])c1 | 306
C-N: CC(C)C[NH] + CC(C)c1c[c]ccc1 | 418
C-C: CC(C)CNc1c[c]ccc1 + isopropyl radical, C[CH]C | 420
C-C: C[CH]c1cccc(NCC(C)C)c1 + methyl radical, [CH3] | 322
C-H: [CH2]C(C)CNc1cccc(C(C)C)c1 + hydrogen atom, [H] | 424
C-H: C[C](C)CNc1cccc(C(C)C)c1 + hydrogen atom, [H] | 408
C-H: CC(C)[CH]Nc1cccc(C(C)C)c1 + hydrogen atom, [H] | 381
N-H: CC(C)C[N]c1cccc(C(C)C)c1 + hydrogen atom, [H] | 366
C-H: CC(C)CNc1[c]ccc(C(C)C)c1 + hydrogen atom, [H] | 471
C-H: CC(C)CNc1c[c]cc(C(C)C)c1 + hydrogen atom, [H] | 469
C-H: CC(C)CNc1cc[c]c(C(C)C)c1 + hydrogen atom, [H] | 473
C-H: C[C](C)c1cccc(NCC(C)C)c1 + hydrogen atom, [H] | 364
C-H: [CH2]C(C)c1cccc(NCC(C)C)c1 + hydrogen atom, [H] | 425
C-H: CC(C)CNc1[c]c(C(C)C)ccc1 + hydrogen atom, [H] | 469